## Conformers, computed (gas phase, atoms numbered as in the SMILES, hydrogens last, machine-learned potential, ±0.1 kcal/mol)

### C[C@H](C[SiH3])OC(=O)C[S@@](C)=O

conformer: shape | relative energy (kcal/mol)
- 1: C1-C2-C3-Si4 -172°; C1-C2-O5-C6 -79°; C2-O5-C6-O7 -6°; O5-C6-C8-S9 -98°; C6-C8-S9-C10 -72° | 0.00
- 2: C1-C2-C3-Si4 66°; C1-C2-O5-C6 -152°; C2-O5-C6-O7 -6°; O5-C6-C8-S9 -95°; C6-C8-S9-C10 -70° | 0.12
- 3: C1-C2-C3-Si4 64°; C1-C2-O5-C6 -81°; C2-O5-C6-O7 -6°; O5-C6-C8-S9 -98°; C6-C8-S9-C10 -71° | 0.18
- 4: C1-C2-C3-Si4 -180°; C1-C2-O5-C6 -140°; C2-O5-C6-O7 -8°; O5-C6-C8-S9 -94°; C6-C8-S9-C10 -70° | 0.25
- 5: C1-C2-C3-Si4 -171°; C1-C2-O5-C6 -84°; C2-O5-C6-O7 1°; O5-C6-C8-S9 86°; C6-C8-S9-C10 71° | 0.42

### CC(C)C/N=C/S

- 1: C1-C2-C4-N5 174°; C2-C4-N5-C6 121°; N5-C6-S7-H18 -1° | 0.00
- 2: C1-C2-C4-N5 177°; C2-C4-N5-C6 -120°; N5-C6-S7-H18 0° | 0.42
- 3: C1-C2-C4-N5 178°; C2-C4-N5-C6 -121°; N5-C6-S7-H18 -179° | 1.22
- 4: C1-C2-C4-N5 -62°; C2-C4-N5-C6 121°; N5-C6-S7-H18 180° | 1.23
- 5: C1-C2-C4-N5 -62°; C2-C4-N5-C6 177°; N5-C6-S7-H18 1° | 2.08

### CC(C)C/N=C\S

- 1: C1-C2-C4-N5 -63°; C2-C4-N5-C6 178°; N5-C6-S7-H18 180° | 0.00
- 2: C1-C2-C4-N5 -62°; C2-C4-N5-C6 -180°; N5-C6-S7-H18 180° | 0.22
- 3: C1-C2-C4-N5 176°; C2-C4-N5-C6 -93°; N5-C6-S7-H18 -177° | 0.59
- 4: C1-C2-C4-N5 174°; C2-C4-N5-C6 177°; N5-C6-S7-H18 1° | 0.72
- 5: C1-C2-C4-N5 61°; C2-C4-N5-C6 132°; N5-C6-S7-H18 -177° | 0.72

### O=C(Nc1sccc1C(F)(F)F)c1cnc[nH]1

- 1: O1-C2-N3-C4 0°; C2-N3-C4-S5 0°; C7-C8-C9-F10 -179°; O1-C2-C13-C14 180° | 0.00
- 2: O1-C2-N3-C4 179°; C2-N3-C4-S5 -85°; C7-C8-C9-F10 119°; O1-C2-C13-C14 177° | 4.36
- 3: O1-C2-N3-C4 0°; C2-N3-C4-S5 -3°; C7-C8-C9-F10 -141°; O1-C2-C13-C14 20° | 4.98
- 4: O1-C2-N3-C4 2°; C2-N3-C4-S5 1°; C7-C8-C9-F10 31°; O1-C2-C13-C14 22° | 5.32

### O=C(O)CC[C@H](Br)C(=O)O

- 1: O1-C2-O3-H11 0°; O1-C2-C4-C5 0°; C2-C4-C5-C6 -65°; C4-C5-C6-Br7 -63°; C5-C6-C8-O9 19° | 0.00
- 2: O1-C2-O3-H11 0°; O1-C2-C4-C5 -2°; C2-C4-C5-C6 -67°; C4-C5-C6-Br7 -65°; C5-C6-C8-O9 -138° | 1.02
- 3: O1-C2-O3-H11 -1°; O1-C2-C4-C5 3°; C2-C4-C5-C6 68°; C4-C5-C6-Br7 179°; C5-C6-C8-O9 -130° | 1.29
- 4: O1-C2-O3-H11 0°; O1-C2-C4-C5 -1°; C2-C4-C5-C6 -180°; C4-C5-C6-Br7 56°; C5-C6-C8-O9 13° | 1.52
- 5: O1-C2-O3-H11 -1°; O1-C2-C4-C5 10°; C2-C4-C5-C6 84°; C4-C5-C6-Br7 66°; C5-C6-C8-O9 82° | 1.60

### CC(=O)[C@H](O)[C@H](O)CC=O

- 1: C1-C2-C4-O5 -176°; C2-C4-O5-H15 -1°; C2-C4-C6-O7 -68°; C4-C6-O7-H17 178°; C4-C6-C8-C9 179°; hydrogen bond O5-H···O3 1.92 Å; hydrogen bond O7-H···O10 2.08 Å | 0.00
- 2: C1-C2-C4-O5 -175°; C2-C4-O5-H15 -2°; C2-C4-C6-O7 -69°; C4-C6-O7-H17 -71°; C4-C6-C8-C9 68°; hydrogen bond O5-H···O3 1.92 Å; hydrogen bond O7-H···O10 2.03 Å | 0.55
- 3: C1-C2-C4-O5 -160°; C2-C4-O5-H15 -12°; C2-C4-C6-O7 180°; C4-C6-O7-H17 -48°; C4-C6-C8-C9 -84°; hydrogen bond O5-H···O3 1.99 Å; hydrogen bond O7-H···O5 2.23 Å | 1.26
- 4: C1-C2-C4-O5 -23°; C2-C4-O5-H15 159°; C2-C4-C6-O7 -72°; C4-C6-O7-H17 58°; C4-C6-C8-C9 52°; hydrogen bond O5-H···O10 2.05 Å; hydrogen bond O7-H···O3 2.02 Å | 1.27
- 5: C1-C2-C4-O5 -27°; C2-C4-O5-H15 -174°; C2-C4-C6-O7 179°; C4-C6-O7-H17 179°; C4-C6-C8-C9 174°; hydrogen bond O5-H···O7 2.19 Å; hydrogen bond O7-H···O10 2.03 Å | 1.32